# Calculated heats of reaction (gas phase, 298.15 K, machine-learned potential, ±3 kJ/mol)

reaction: type, reaction enthalpy (kJ/mol), Gibbs energy of reaction (kJ/mol)
C#CCNC(=O)OCC(N)=O + O = C#CCN + NC(=O)COC(=O)O: hydrolysis of the C(=O)-N bond, 30, 21
CC(C)C1C(=O)NC(=O)C1OC(F)(F)F + ClCl = CC(C)C1(Cl)C(=O)NC(=O)C1OC(F)(F)F + Cl: chlorination of a saturated carbon, -104, -99
CC(=O)CC1C=C([Si](C)(C)C)C1 + O = CC(=O)CC1CC([Si](C)(C)C)C1O: addition of water to the C=C bond, -66, -15
NS(=O)(=O)C1(C=O)CCCCC1 + OO = NS(=O)(=O)C1(C(=O)O)CCCCC1 + O: oxidation of the C(=O)-H group with hydrogen peroxide, -358, -351
N#CCCCCC(N)=O + ClCl = N#CCCCC(Cl)C(N)=O + Cl: chlorination of a saturated carbon, -113, -109
OCc1nnc(O)s1 + C = CO + Cc1nnc(O)s1: exchange of groups with methane, 15, 7
CSCC(=O)OCC(C)=O + C#N = CSCC(=O)OCC(C)(O)C#N: addition of hydrogen cyanide to the carbonyl group, -52, -1
C=CCc1nccc(Br)n1 + ClCl = C=CCc1ncc(Cl)c(Br)n1 + Cl: chlorination of the aromatic ring, -108, -105
CS(=O)(=O)C1CCCC(F)O1 + ClCl = CS(=O)(=O)C1CC(Cl)CC(F)O1 + Cl: chlorination of a saturated carbon, -124, -121
NC(=O)CNC(=O)OCc1ccccc1 + O = N + O=C(O)CNC(=O)OCc1ccccc1: hydrolysis of the C(=O)-N bond, 13, 12
CCSCC(C)C + C = CC + CCCSCC: exchange of groups with methane, 19, 14
C#CCNS(=O)(=O)CC#C + C = C#C + C#CCNS(=O)(=O)CC: exchange of groups with methane, 15, 15